Enthalpies of isomers of C12H21N3O3S (calculated, isolated molecules, 298.15 K, ±1.2 kJ/mol):

isomer: ΔH relative to the lowest isomer listed (kJ/mol)
O=C(O[C@@H]1CSC[C@@H]2NCNCC[C@@H]21)[C@@H]1CCON1: 0.0
O=C(O[C@@H]1CSC[C@@H]2NCNCC[C@H]21)[C@H]1CCON1: 0.7
O=C(O[C@@H]1CSC[C@@H]2NCNCC[C@H]21)[C@@H]1CCON1: 1.4
O=C(O[C@@H]1CSC[C@H]2NCNCC[C@@H]21)[C@@H]1CCON1: 13.4